Calculated positions (Å), relaxed molecules. Atoms in no particular order

atom x y z
H1 -1.177 -0.140 -2.341
C2 -0.414 -4.602 2.547
H3 -2.151 3.174 -1.044
C4 1.043 2.234 -3.257
H5 0.339 2.534 0.685
H6 1.301 3.612 -0.324
C7 -0.602 0.331 -1.545
C8 -0.074 -3.997 1.411
S9 -0.921 -2.031 -0.196
H10 1.582 -0.739 2.711
Si11 -0.031 2.090 -1.734
C12 -1.512 3.213 -1.927
H13 0.500 1.923 -4.151
H14 -2.116 2.923 -2.788
H15 0.247 -0.277 3.903
C16 0.946 2.585 -0.220
H17 1.820 1.947 -0.080
H18 0.215 0.011 0.386
H19 -1.199 4.248 -2.073
C20 -0.344 -0.398 -0.450
H21 -0.512 -5.677 2.589
C22 -0.271 -1.705 2.443
H23 1.371 3.264 -3.409
H24 1.141 -2.310 0.972
C25 0.562 -0.861 3.051
H26 -1.293 -1.813 2.787
C27 0.104 -2.514 1.248
H28 1.931 1.605 -3.173
H29 0.102 -4.584 0.518
H30 -0.589 -4.049 3.459

Bonds of each atom but hydrogen, with their lengths:
C2: C8 1.331, H21 1.080, H30 1.081
C4: Si11 1.869, H13 1.091, H23 1.092, H28 1.091
C7: H1 1.089, Si11 1.859, C20 1.341
C8: C2 1.331, C27 1.503, H29 1.083
S9: C20 1.750, C27 1.835
Si11: C4 1.869, C7 1.859, C12 1.869, C16 1.869
C12: H3 1.091, Si11 1.869, H14 1.091, H19 1.091
C16: H5 1.091, H6 1.092, Si11 1.869, H17 1.091
C20: C7 1.341, S9 1.750, H18 1.086
C22: C25 1.333, H26 1.084, C27 1.491
C25: H10 1.082, H15 1.080, C22 1.333
C27: C8 1.503, S9 1.835, C22 1.491, H24 1.092

Double bonds: C2=C8, C7=C20, C22=C25

C20=C7 E: S9 and Si11 on opposite sides

SMILES: C=CC(C=C)S/C=C/[Si](C)(C)C

Atoms in the order of the SMILES: C25, C22, C27, C8, C2, S9, C20, C7, Si11, C4, C12, C16

atom x y z
H1 1.571 -0.993 1.872
H2 -1.178 0.411 1.747
H3 2.481 0.920 -1.215
H4 -3.475 -0.906 -0.966
H5 0.088 1.112 -0.930
H6 -2.447 1.343 -0.863
C7 1.438 0.838 0.692
H8 3.539 0.785 0.191
H9 -0.119 -1.567 0.512
C10 2.592 0.451 -0.235
H11 0.822 2.673 1.709
H12 -1.322 -0.621 -2.116
C13 -2.436 0.717 0.034
O14 -0.100 -2.292 -3.126
O15 -1.559 -2.567 -1.452
C16 -0.073 -0.945 -0.386
H17 0.819 0.358 2.729
H18 -2.647 -1.376 0.517
H19 2.538 2.582 1.339
H20 -3.295 1.014 0.636
C21 0.085 0.529 0.002
H22 -1.078 2.024 1.059
H23 1.380 2.914 0.049
H24 0.770 -1.281 -0.987
C25 -2.576 -0.746 -0.372
O26 -0.903 -4.252 -2.644
C27 -1.143 0.966 0.805
C28 -1.355 -1.158 -1.168
C29 1.597 0.087 2.014
C30 1.543 2.341 0.964
H31 2.660 -0.626 -0.380
N32 -0.779 -3.069 -2.498
H33 2.558 0.336 2.465

Bonds of each atom but hydrogen, with their lengths:
C7: C10 1.530, C21 1.550, C29 1.529, C30 1.531
C10: H3 1.092, C7 1.530, H8 1.091, H31 1.089
C13: H6 1.094, H20 1.090, C25 1.525, C27 1.526
O14: N32 1.208
O15: C28 1.452, N32 1.398
C16: H9 1.093, C21 1.532, H24 1.088, C28 1.517
C21: H5 1.099, C7 1.550, C16 1.532, C27 1.531
C25: H4 1.089, C13 1.525, H18 1.092, C28 1.515
O26: N32 1.198
C27: H2 1.094, C13 1.526, C21 1.531, H22 1.090
C28: H12 1.090, O15 1.452, C16 1.517, C25 1.515
C29: H1 1.090, C7 1.529, H17 1.091, H33 1.090
C30: C7 1.531, H11 1.089, H19 1.090, H23 1.092
N32: O14 1.208, O15 1.398, O26 1.198

Double bond: O14=N32

C28 [C@H]: H12, O15, C16 anticlockwise seen from C25

SMILES: CC(C)(C)[C@@H]1CCC[C@H](O[N+](=O)[O-])C1

Atoms in the order of the SMILES: C10, C7, C30, C29, C21, C27, C13, C25, C28, O15, N32, O14, O26, C16